## Bond lengths and angles (calculated, gas phase, atoms numbered as in the SMILES, hydrogens last)

### aminomethylcyclopropane (NCC1CC1)

bond,length (Å)
N1-C2,1.460
C2-C3,1.507
C3-C4,1.502
C4-C5,1.506
C5-C3,1.501

angle,value (degrees)
N1-C2-C3,115.7
C2-C3-C4,118.9
C2-C3-C5,119.2
C4-C3-C5,60.2
C3-C4-C5,59.9
C4-C5-C3,59.9

### O=C(Oc1nnsn1)[C@H]1CCCCOC1

bond,length (Å)
O1=C2,1.192
C2-O3,1.386
O3-C4,1.353
C4:N5,1.365
N5:N6,1.292
N6:S7,1.660
S7:N8,1.616
C2-C9,1.508
C9-C10,1.526
C10-C11,1.529
C11-C12,1.528
C12-C13,1.525
C13-O14,1.419
O14-C15,1.410
N8:C4,1.310
C15-C9,1.531

angle,value (degrees)
O1-C2-O3,121.8
O1-C2-C9,127.8
O3-C2-C9,110.3
C2-O3-C4,114.7
O3-C4-N5,119.5
O3-C4-N8,121.7
N5-C4-N8,118.8
C4-N5-N6,110.5
N5-N6-S7,109.1
N6-S7-N8,96.7
S7-N8-C4,105.0
C2-C9-C10,110.6
C2-C9-C15,109.1
C10-C9-C15,114.3

### O/N=C/OCC[C@H]1CC[C@@H](Cl)C1

bond,length (Å)
O1-N2,1.415
N2=C3,1.273
C3-O4,1.335
O4-C5,1.433
C5-C6,1.509
C6-C7,1.524
C7-C8,1.544
C8-C9,1.526
C9-C10,1.520
C10-Cl11,1.804
C10-C12,1.526
C12-C7,1.551

angle,value (degrees)
O1-N2-C3,108.9
N2-C3-O4,122.5
C3-O4-C5,115.6
O4-C5-C6,107.5
C5-C6-C7,111.6
C6-C7-C8,113.4
C6-C7-C12,112.7
C8-C7-C12,105.3
C7-C8-C9,104.6
C8-C9-C10,103.1
C9-C10-Cl11,109.6
C9-C10-C12,103.8
Cl11-C10-C12,110.2
C10-C12-C7,106.2

### OCC[C@H](F)C1CC1

bond,length (Å)
O1-C2,1.424
C2-C3,1.512
C3-C4,1.513
C4-F5,1.403
C4-C6,1.492
C6-C7,1.503
C7-C8,1.502
C8-C6,1.499

angle,value (degrees)
O1-C2-C3,107.5
C2-C3-C4,112.7
C3-C4-F5,107.8
C3-C4-C6,113.2
F5-C4-C6,109.0
C4-C6-C7,117.8
C4-C6-C8,118.8
C7-C6-C8,60.0
C6-C7-C8,59.9
C7-C8-C6,60.1

### C1C[C@H]2NCS[C@H]3NCC[C@]23C1

bond,length (Å)
C1-C2,1.547
C2-C3,1.523
C3-N4,1.467
N4-C5,1.436
C5-S6,1.844
S6-C7,1.797
C7-N8,1.457
N8-C9,1.486
C9-C10,1.554
C10-C11,1.531
C11-C12,1.537
C12-C1,1.549
C11-C3,1.531
C11-C7,1.529

angle,value (degrees)
C2-C1-C12,106.1
C1-C2-C3,104.6
C2-C3-N4,109.1
C2-C3-C11,102.9
N4-C3-C11,112.5
C3-N4-C5,115.5
N4-C5-S6,116.6
C5-S6-C7,92.1
S6-C7-N8,114.9
S6-C7-C11,114.2
N8-C7-C11,105.8
C7-N8-C9,103.7
N8-C9-C10,107.5
C9-C10-C11,103.0